**Conformers (computed, isolated molecules, atoms numbered as in the SMILES, hydrogens last, machine-learned potential, ±0.1 kcal/mol)**

CC(C)COC(=O)c1cccc(C(C)(C)C)c1

| conformer | shape | ΔE (kcal/mol) |
| --- | --- | --- |
| 1 | C1-C2-C4-O5 -62°; C2-C4-O5-C6 179°; C4-O5-C6-O7 0°; O5-C6-C8-C9 1°; C11-C12-C13-C14 120° | 0.00 |
| 2 | C1-C2-C4-O5 62°; C2-C4-O5-C6 -179°; C4-O5-C6-O7 0°; O5-C6-C8-C9 -1°; C11-C12-C13-C14 180° | 0.01 |
| 3 | C1-C2-C4-O5 -180°; C2-C4-O5-C6 82°; C4-O5-C6-O7 2°; O5-C6-C8-C9 180°; C11-C12-C13-C14 -3° | 0.04 |
| 4 | C1-C2-C4-O5 176°; C2-C4-O5-C6 177°; C4-O5-C6-O7 0°; O5-C6-C8-C9 179°; C11-C12-C13-C14 59° | 0.05 |
| 5 | C1-C2-C4-O5 -63°; C2-C4-O5-C6 180°; C4-O5-C6-O7 0°; O5-C6-C8-C9 -1°; C11-C12-C13-C14 120° | 0.25 |

CO[P@@](=O)(O)OCC1CC1

| conformer | shape | ΔE (kcal/mol) |
| --- | --- | --- |
| 1 | C1-O2-P3-O4 -46°; O2-P3-O5-H14 -150°; O2-P3-O6-C7 83°; P3-O6-C7-C8 117°; O6-C7-C8-C9 -149° | 0.00 |
| 2 | C1-O2-P3-O4 -47°; O2-P3-O5-H14 -151°; O2-P3-O6-C7 83°; P3-O6-C7-C8 87°; O6-C7-C8-C9 149° | 0.33 |
| 3 | C1-O2-P3-O4 50°; O2-P3-O5-H14 -105°; O2-P3-O6-C7 173°; P3-O6-C7-C8 -176°; O6-C7-C8-C9 -150° | 0.38 |
| 4 | C1-O2-P3-O4 180°; O2-P3-O5-H14 -108°; O2-P3-O6-C7 156°; P3-O6-C7-C8 76°; O6-C7-C8-C9 -157° | 0.47 |
| 5 | C1-O2-P3-O4 179°; O2-P3-O5-H14 -107°; O2-P3-O6-C7 178°; P3-O6-C7-C8 174°; O6-C7-C8-C9 -151° | 0.85 |

OB(O)[C@@H]1Cc2conc2O1

| conformer | shape | ΔE (kcal/mol) |
| --- | --- | --- |
| 1 | H12-O1-B2-O3 180°; O1-B2-O3-H13 0°; O1-B2-C4-C5 118° | 0.00 |
| 2 | H12-O1-B2-O3 -180°; O1-B2-O3-H13 179°; O1-B2-C4-C5 117° | 3.38 |
| 3 | H12-O1-B2-O3 -4°; O1-B2-O3-H13 2°; O1-B2-C4-C5 40° | 7.05 |
| 4 | H12-O1-B2-O3 -1°; O1-B2-O3-H13 0°; O1-B2-C4-C5 108° | 7.22 |

C=C(C)CC(=O)C[C@@H](O)[C@H]1CO1

| conformer | shape | ΔE (kcal/mol) |
| --- | --- | --- |
| 1 | C1-C2-C4-C5 112°; C2-C4-C5-O6 -5°; C4-C5-C7-C8 -118°; C5-C7-C8-O9 -57°; C7-C8-O9-H23 31°; hydrogen bond O9-H···O6 1.93 Å | 0.00 |
| 2 | C1-C2-C4-C5 109°; C2-C4-C5-O6 96°; C4-C5-C7-C8 158°; C5-C7-C8-O9 171°; C7-C8-O9-H23 176° | 0.43 |
| 3 | C1-C2-C4-C5 -109°; C2-C4-C5-O6 1°; C4-C5-C7-C8 -117°; C5-C7-C8-O9 -57°; C7-C8-O9-H23 31°; hydrogen bond O9-H···O6 1.93 Å | 0.54 |
| 4 | C1-C2-C4-C5 112°; C2-C4-C5-O6 -8°; C4-C5-C7-C8 169°; C5-C7-C8-O9 61°; C7-C8-O9-H23 -59°; hydrogen bond O9-H···O6 2.03 Å | 0.66 |
| 5 | C1-C2-C4-C5 -111°; C2-C4-C5-O6 -1°; C4-C5-C7-C8 179°; C5-C7-C8-O9 166°; C7-C8-O9-H23 78°; hydrogen bond O9-H···O12 2.20 Å | 0.81 |

C1CC[C@@H]2SCC[C@@H]2OC1

| conformer | shape | ΔE (kcal/mol) |
| --- | --- | --- |
| 1 | differs in other angles | 0.00 |
| 2 | differs in other angles | 1.05 |
| 3 | differs in other angles | 2.60 |

C[Si](C)(C)[C@@H](Br)CCC(=O)O

| conformer | shape | ΔE (kcal/mol) |
| --- | --- | --- |
| 1 | C1-Si2-C5-Br6 57°; Si2-C5-C7-C8 174°; C5-C7-C8-C9 -68°; C7-C8-C9-O10 -6°; C8-C9-O11-H26 179° | 0.00 |
| 2 | C1-Si2-C5-Br6 -64°; Si2-C5-C7-C8 175°; C5-C7-C8-C9 -179°; C7-C8-C9-O10 -4°; C8-C9-O11-H26 179° | 0.86 |
| 3 | C1-Si2-C5-Br6 56°; Si2-C5-C7-C8 171°; C5-C7-C8-C9 -67°; C7-C8-C9-O10 87°; C8-C9-O11-H26 177° | 1.88 |
| 4 | C1-Si2-C5-Br6 177°; Si2-C5-C7-C8 175°; C5-C7-C8-C9 -176°; C7-C8-C9-O10 102°; C8-C9-O11-H26 178° | 1.88 |
| 5 | C1-Si2-C5-Br6 164°; Si2-C5-C7-C8 55°; C5-C7-C8-C9 59°; C7-C8-C9-O10 7°; C8-C9-O11-H26 -179° | 2.43 |